Computed reaction thermochemistry (gas phase, 298.15 K, ±2 kJ/mol):

reaction,type,ΔH (kJ/mol),ΔG (kJ/mol)
C=O + Cc1ncn[nH]1 = O=Cc1ncn[nH]1 + C,reverse of the exchange of groups with methane,-35.8,-27.4